Electron affinities of radicals (calculated, gas phase, 298.15 K, machine-learned potential, ±2 kJ/mol)

{"radical": "COCC#C[CH]C(N)=O", "anion": "COCC#C[CH-]C(N)=O", "electron_affinity_kj_per_mol": 198.3}
{"radical": "COCC#CCC([NH])=O", "anion": "COCC#CCC([NH-])=O", "electron_affinity_kj_per_mol": 306.4}
{"radical": "COCC#C[CH]C=O", "anion": "COCC#C[CH-]C=O", "electron_affinity_kj_per_mol": 214.1}
{"radical": "COCC#CCC[NH]", "anion": "COCC#CCC[NH-]", "electron_affinity_kj_per_mol": 99.4}
{"radical": "COCC#CC[N]C(C)=O", "anion": "COCC#CC[N-]C(C)=O", "electron_affinity_kj_per_mol": 287.0}
{"radical": "[CH2]C(=O)NCC#CCOC", "anion": "[CH2-]C(=O)NCC#CCOC", "electron_affinity_kj_per_mol": 165.7}